**Calculated vibrations of BrN1CCC(c2ccccc2)CC1, C11H14BrN (gas phase, harmonic)**

Vibrational wavenumbers, cm⁻¹: 39, 49, 83, 164, 201, 210, 255, 289, 308, 381, 411, 414, 468, 478, 541, 622, 628, 692, 712, 772, 816, 821, 859, 867, 921, 922, 952, 988, 1006, 1006, 1018, 1036, 1048, 1054, 1092, 1120, 1138, 1158, 1173, 1191, 1201, 1227, 1273, 1276, 1299, 1316, 1328, 1348, 1364, 1364, 1381, 1398, 1407, 1476, 1487, 1491, 1500, 1515, 1534, 1632, 1654, 2971, 2971, 3011, 3044, 3046, 3093, 3096, 3106, 3108, 3169, 3172, 3186, 3195, 3207
Zero-point energy: 144.0 kcal/mol
Entropy at 298.15 K (vibrations below 60 cm^-1 counted as 60): 450.4 J/(mol K)
Rotational constants (GHz): 2.528, 0.203, 0.203